# Proton affinities, computed (gas phase, 298.15 K, machine-learned potential, ±0.5 kcal/mol)

## CCc1ccc(S)cn1

ion formed	atom	proton affinity (kcal/mol)
CCc1ccc(S)c[nH+]1	N	225.7
CCc1ccc([SH2+])cn1	S	186.1

## NC1C=CCCC1O

ion formed	atom	proton affinity (kcal/mol)
[NH3+]C1C=CCCC1O	N	225.4